# Bonds broken and formed (calculated, isolated molecules, 298.15 K, bond dissociation enthalpies in kJ/mol, ±2 kJ/mol)

ClC(CCc1ccco1)C1CC1 + chlorine (ClCl) -> ClCC(Cl)C1CC1 + 2-chloromethylfuran (ClCc1ccco1): ΔH -68 kJ/mol
  broken: C-C in ClC(CCc1ccco1)C1CC1 318, Cl-Cl in chlorine (ClCl) 242
  formed: C-Cl in ClCC(Cl)C1CC1 350, C-Cl in 2-chloromethylfuran (ClCc1ccco1) 278

ClCC(Cl)CCCc1ccccc1 + hydrogen chloride (Cl) -> ClCC(Cl)CCl + ethylbenzene (CCc1ccccc1): ΔH 36 kJ/mol
  broken: C-C in ClCC(Cl)CCCc1ccccc1 379, Cl-H in hydrogen chloride (Cl) 431
  formed: C-Cl in ClCC(Cl)CCl 348, C-H in ethylbenzene (CCc1ccccc1) 426

FC(F)(F)C(Cl)CCBr + hydrogen ([H][H]) -> bromomethane (CBr) + CC(Cl)C(F)(F)F: ΔH -37 kJ/mol
  broken: C-C in FC(F)(F)C(Cl)CCBr 379, H-H in hydrogen ([H][H]) 435
  formed: C-H in bromomethane (CBr) 421, C-H in CC(Cl)C(F)(F)F 430

FC(F)(F)CCCCl + hydrogen chloride (Cl) -> FC(F)(F)CCC(Cl)Cl + hydrogen ([H][H]): ΔH 73 kJ/mol
  broken: C-H in FC(F)(F)CCCCl 410, Cl-H in hydrogen chloride (Cl) 431
  formed: C-Cl in FC(F)(F)CCC(Cl)Cl 333, H-H in hydrogen ([H][H]) 435